Enthalpies of homolysis (computed, isolated molecules, 298.15 K, some bonds left out, ±0.02 eV)

COCSCC(C)C:

bond	radicals formed	enthalpy of homolysis (eV)
C-S	[CH2]OC + CC(C)C[S]	3.103
C-S	COC[S] + [CH2]C(C)C	3.240
C-O	C[O] (methoxy radical) + [CH2]SCC(C)C	3.433
C-C	[CH2]SCOC + C[CH]C (isopropyl radical)	3.539
C-O	[CH3] (methyl radical) + CC(C)CSC[O]	3.573
C-C	C[CH]CSCOC + [CH3] (methyl radical)	3.779
C-H	CO[CH]SCC(C)C + [H] (hydrogen atom)	4.033
C-H	COCS[CH]C(C)C + [H] (hydrogen atom)	4.099
C-H	COCSC[C](C)C + [H] (hydrogen atom)	4.161
C-H	[CH2]OCSCC(C)C + [H] (hydrogen atom)	4.206
C-H	[CH2]C(C)CSCOC + [H] (hydrogen atom)	4.416

O=C(CO)OO[N+](=O)[O-]:

bond	radicals formed	enthalpy of homolysis (eV)
N-O	[O]OC(=O)CO + O=[N+][O-]	1.221
O-O	[O]C(=O)CO + [O][N+](=O)[O-]	1.354
C-H	O=C([CH]O)OO[N+](=O)[O-] + [H] (hydrogen atom)	3.649
C-O	[CH2]C(=O)OO[N+](=O)[O-] + [OH] (hydroxyl radical)	3.860
O-H	[O]CC(=O)OO[N+](=O)[O-] + [H] (hydrogen atom)	4.745

CSC(CCC#N)N=O:

bond	radicals formed	enthalpy of homolysis (eV)
C-N	CS[CH]CCC#N + [N]=O	1.446
C-S	C[S] + N#CCC[CH]N=O	1.949
C-C	CS[CH]N=O + [CH2]CC#N	2.631
C-H	CS[C](CCC#N)N=O + [H] (hydrogen atom)	3.016
C-S	[CH3] (methyl radical) + N#CCCC([S])N=O	3.328
C-C	[CH2]C(N=O)SC + [CH2]C#N	3.566
C-H	CSC(C[CH]C#N)N=O + [H] (hydrogen atom)	4.068
C-H	[CH2]SC(CCC#N)N=O + [H] (hydrogen atom)	4.123
C-H	CSC([CH]CC#N)N=O + [H] (hydrogen atom)	4.332
C-C	[CH2]CC(N=O)SC + [C]#N	5.221

C#Cc1ncc(O)cn1:

bond	radicals formed	enthalpy of homolysis (eV)
O-H	C#Cc1ncc([O])cn1 + [H] (hydrogen atom)	3.806
C-H	C#Cc1n[c]c(O)cn1 + [H] (hydrogen atom)	4.574
C-O	C#Cc1nc[c]cn1 + [OH] (hydroxyl radical)	4.846
C-H	[C]#Cc1ncc(O)cn1 + [H] (hydrogen atom)	5.806
C-C	[C]#C + Oc1cn[c]nc1	5.819

N#CCPCN:

bond	radicals formed	enthalpy of homolysis (eV)
C-P	N#CC[PH] + [CH2]N	2.883
C-P	[CH2]C#N + NC[PH]	2.918
C-N	[CH2]PCC#N + [NH2] (amino radical)	3.549
P-H	N#CC[P]CN + [H] (hydrogen atom)	3.552
C-H	N#CCP[CH]N + [H] (hydrogen atom)	3.808
C-H	N#C[CH]PCN + [H] (hydrogen atom)	3.916
N-H	N#CCPC[NH] + [H] (hydrogen atom)	4.287
C-C	[C]#N + [CH2]PCN	5.108

Cc1nccnc1Br:

bond	radicals formed	enthalpy of homolysis (eV)
C-Br	Cc1[c]nccn1 + [Br] (bromine atom)	3.337
C-H	[CH2]c1nccnc1Br + [H] (hydrogen atom)	3.954
C-C	[CH3] (methyl radical) + Brc1[c]nccn1	4.439
C-H	Cc1n[c]cnc1Br + [H] (hydrogen atom)	4.701
C-H	Cc1nc[c]nc1Br + [H] (hydrogen atom)	4.722